Geometry, calculated (isolated molecules, Å, at the energy minimum)

**CC(=O)C/C=C\[C@@H](C=O)OC(C)=O, C9H12O4**

25
C9H12O4
C 1.6136 2.4680 2.4222
C 0.5268 1.6324 1.8028
O -0.1206 0.8376 2.4470
C 0.3285 1.8115 0.3042
C -1.0361 1.4542 -0.1960
C -1.5158 0.2144 -0.3025
C -0.7669 -1.0293 0.0677
C -1.5189 -1.7903 1.1435
O -1.9291 -2.9146 1.0187
O -0.6292 -1.8841 -1.0694
C 0.4231 -1.6179 -1.8647
C 0.4402 -2.5388 -3.0455
O 1.2329 -0.7530 -1.6391
H 2.5299 2.3835 1.8380
H 1.7882 2.1559 3.4467
H 1.3150 3.5168 2.4022
H 1.0777 1.1684 -0.1726
H 0.5848 2.8350 0.0331
H -1.6794 2.2745 -0.4883
H -2.5164 0.0576 -0.6878
H 0.2178 -0.7833 0.4635
H -1.6611 -1.2041 2.0639
H -0.4549 -2.3754 -3.6421
H 1.3254 -2.3475 -3.6406
H 0.4243 -3.5716 -2.7051

Rotational constants (GHz): 1.104, 0.519, 0.415

**C[S@@](=O)/C=C/C=C/C=C\O, C7H10O2S**

20
C7H10O2S
C 1.0478 3.4238 2.1721
S 0.5764 3.3419 0.4371
O 1.7978 2.9876 -0.3211
C -0.4018 1.8722 0.5754
C -0.0366 0.7792 -0.1069
C -0.7779 -0.4598 -0.1238
C -0.3653 -1.5417 -0.8167
C -1.0711 -2.7990 -0.8519
C -0.6887 -3.8879 -1.5399
O 0.4074 -4.0152 -2.3251
H 1.6731 4.3053 2.2899
H 1.6027 2.5204 2.4147
H 0.1521 3.5135 2.7846
H -1.3094 1.9487 1.1623
H 0.8842 0.8379 -0.6799
H -1.6985 -0.5126 0.4473
H 0.5623 -1.4416 -1.3741
H -1.9838 -2.8850 -0.2794
H -1.2609 -4.8025 -1.5182
H 0.8902 -3.1850 -2.3464

Rotational constants (GHz): 3.664, 0.325, 0.309

**C[S@@](=O)/C=C/C=C\C=C\O, C7H10O2S**

20
C7H10O2S
C -2.3997 -2.7932 1.5053
S -2.4923 -1.8638 -0.0326
O -2.9183 -0.4904 0.3245
C -0.7484 -1.8110 -0.3344
C -0.1345 -0.6220 -0.3838
C 1.2696 -0.4461 -0.6810
C 1.9022 0.7469 -0.7193
C 1.3067 2.0406 -0.4778
C 2.0345 3.1649 -0.5453
O 1.5809 4.4228 -0.3384
H -1.8195 -2.2118 2.2182
H -1.9361 -3.7596 1.3140
H -3.4200 -2.9288 1.8550
H -0.2643 -2.7578 -0.5417
H -0.7527 0.2446 -0.1792
H 1.8461 -1.3399 -0.8836
H 2.9609 0.7491 -0.9525
H 0.2523 2.1082 -0.2376
H 3.0894 3.1580 -0.7813
H 0.6434 4.3894 -0.1285

Rotational constants (GHz): 2.549, 0.385, 0.348

**C[S@@](=O)\C=C/C=C/C=C/O, C7H10O2S**

20
C7H10O2S
C -3.7161 -1.4957 0.2928
S -2.4275 -1.5887 -0.9623
O -2.2398 -0.2099 -1.4695
C -1.1274 -2.0252 0.1550
C 0.0154 -1.3545 0.3856
C 0.4390 -0.0816 -0.1530
C 1.6211 0.4623 0.2030
C 2.1098 1.7231 -0.2990
C 3.2895 2.2346 0.0799
O 3.8241 3.4066 -0.3412
H -3.8121 -2.4589 0.7899
H -4.6375 -1.2472 -0.2280
H -3.4474 -0.7121 0.9973
H -1.2944 -2.9944 0.6108
H 0.7155 -1.8325 1.0649
H -0.2152 0.4247 -0.8480
H 2.2545 -0.0667 0.9097
H 1.4896 2.2623 -1.0076
H 3.9393 1.7332 0.7830
H 3.2196 3.8205 -0.9632

Rotational constants (GHz): 3.507, 0.352, 0.332

**O=C(O)[C@@H](F)Cl, C2H2ClFO2**

8
C2H2ClFO2
O 0.8265 1.2404 -0.9070
C 0.1149 0.3523 -0.5300
O -0.6626 -0.4007 -1.3077
C 0.0226 -0.0495 0.9326
F -1.2406 -0.4009 1.2660
Cl 1.1116 -1.4146 1.2041
H -0.5259 -0.1002 -2.2152
H 0.3535 0.7731 1.5573

Rotational constants (GHz): 4.148, 2.251, 1.873

**CCOC[C@@H](C)c1ncnn1CCc1ncc[nH]1, C12H19N5O**

37
C12H19N5O
C -2.8558 -0.8770 -1.3315
C -1.5282 -0.6692 -0.6333
O -0.4222 -0.9705 -1.4783
C -0.1007 0.0408 -2.4102
C 1.2322 0.7007 -2.0531
C 1.6359 1.7018 -3.1286
C 1.1283 1.3662 -0.7192
N 0.7209 2.6139 -0.5194
C 0.7748 2.7362 0.8255
N 1.1849 1.6576 1.4717
N 1.3985 0.7762 0.4608
C 1.9363 -0.5595 0.7063
C 1.6633 -1.0517 2.1219
C 0.2218 -1.2656 2.4357
N -0.3889 -2.4320 2.4578
C -1.6928 -2.1535 2.8008
C -1.8625 -0.8093 2.9851
N -0.6286 -0.2556 2.7532
H -3.6740 -0.6709 -0.6414
H -2.9642 -0.2147 -2.1902
H -2.9427 -1.9058 -1.6757
H -1.4421 0.3585 -0.2636
H -1.4371 -1.3411 0.2182
H -0.8812 0.8062 -2.4504
H -0.0181 -0.4122 -3.4003
H 1.9801 -0.0923 -1.9909
H 2.6010 2.1499 -2.9016
H 0.9047 2.5049 -3.1934
H 1.7036 1.2049 -4.0957
H 0.5093 3.6372 1.3511
H 3.0139 -0.5339 0.5379
H 1.4750 -1.2259 -0.0188
H 2.1564 -2.0163 2.2268
H 2.1075 -0.3626 2.8383
H -2.4257 -2.9343 2.9020
H -2.7159 -0.2187 3.2623
H -0.3675 0.7174 2.7402

Rotational constants (GHz): 0.614, 0.355, 0.285